Isomers of C20H35NO2 (calculated, gas phase, 298.15 K, from a machine-learned potential, ±0.3 kcal/mol):

isomer: enthalpy above the lowest of these (kcal/mol)
CCO[C@@]12CCC[C@]1(OC[C@H]1NCC[C@@H]3CCCC[C@@H]31)CCC2: 0.0
CCO[C@@]12CCC[C@]1(OC[C@H]1NCC[C@H]3CCCC[C@H]31)CCC2: 0.5
CCO[C@@]12CCC[C@]1(OC[C@H]1NCC[C@@H]3CCCC[C@H]31)CCC2: 2.2
CCO[C@@]12CCC[C@@]1(OC[C@H]1NCC[C@H]3CCCC[C@H]31)CCC2: 10.4